## Heats of reaction (calculated, gas phase, 298.15 K, ±0.9 kcal/mol)

| reaction | type | reaction enthalpy (kcal/mol) | Gibbs energy of reaction (kcal/mol) |
| --- | --- | --- | --- |
| CC(C)(C)C(NC(=O)c1ccccc1)C(N)=O + O ⇌ CC(C)(C)C(N)C(N)=O + O=C(O)c1ccccc1 | hydrolysis of the C(=O)-N bond | 6.2 | 3.9 |
| CC(C)(C)C(NC(=O)c1ccccc1)C(N)=O + ClCl ⇌ CC(C)(C)C(Cl)(NC(=O)c1ccccc1)C(N)=O + Cl | chlorination of a saturated carbon | -23.4 | -22.0 |
| CC(C)(C)C(NC(=O)c1ccccc1)C(N)=O + ClCl ⇌ CC(C)(C)C(NC(=O)c1ccc(Cl)cc1)C(N)=O + Cl | chlorination of the aromatic ring | -29.2 | -29.1 |
| CC(C)(C)C(NC(=O)c1ccccc1)C(N)=O + O ⇌ CC(C)(C)C(NC(=O)c1ccccc1)C(=O)O + N | hydrolysis of the C(=O)-N bond | 2.7 | 2.4 |
| CC(C)(C)C(NC(=O)c1ccccc1)C(N)=O + O[N+](=O)[O-] ⇌ CC(C)(C)C(NC(=O)c1ccc([N+](=O)[O-])cc1)C(N)=O + O | nitration of the aromatic ring with nitric acid | -29.7 | -28.6 |
| CC(C)(C)C(NC(=O)c1ccccc1)C(N)=O + ClCl ⇌ CC(C)(C)C(NC(=O)c1ccccc1Cl)C(N)=O + Cl | chlorination of the aromatic ring | -26.9 | -26.0 |
| CC(C)(C)C(NC(=O)c1ccccc1)C(N)=O + ClCl ⇌ CC(C)(CCl)C(NC(=O)c1ccccc1)C(N)=O + Cl | chlorination of a saturated carbon | -30.1 | -29.0 |
| CC(C)(C)C(NC(=O)c1ccccc1)C(N)=O + O[N+](=O)[O-] ⇌ CC(C)(C)C(NC(=O)c1cccc([N+](=O)[O-])c1)C(N)=O + O | nitration of the aromatic ring with nitric acid | -29.8 | -28.7 |
| CC(C)(C)C(NC(=O)c1ccccc1)S(C)(=O)=O + ClCl ⇌ CC(C)(C)C(NC(=O)c1cccc(Cl)c1)S(C)(=O)=O + Cl | chlorination of the aromatic ring | -28.7 | -27.9 |
| CC(C)(C)C(NC(=O)c1ccccc1)S(C)(=O)=O + O[N+](=O)[O-] ⇌ CC(C)(C)C(NC(=O)c1cccc([N+](=O)[O-])c1)S(C)(=O)=O + O | nitration of the aromatic ring with nitric acid | -28.8 | -27.1 |
| CC(C)(C)C(NC(=O)c1ccccc1)S(C)(=O)=O + ClCl ⇌ CC(C)(CCl)C(NC(=O)c1ccccc1)S(C)(=O)=O + Cl | chlorination of a saturated carbon | -28.9 | -27.7 |
| CC(C)(C)C(NC(=O)c1ccccc1)S(C)(=O)=O + C ⇌ CC(C)C + CC(NC(=O)c1ccccc1)S(C)(=O)=O | exchange of groups with methane | 2.5 | 0.0 |
| CC(C)(C)C(NC(=O)c1ccccc1)S(C)(=O)=O + O ⇌ CC(C)(C)C(N)S(C)(=O)=O + O=C(O)c1ccccc1 | hydrolysis of the C(=O)-N bond | 6.3 | 4.7 |
| CC(C)(C)C(NC(=O)c1ccccc1)S(C)(=O)=O + O[N+](=O)[O-] ⇌ CC(C)(C)C(NC(=O)c1ccccc1[N+](=O)[O-])S(C)(=O)=O + O | nitration of the aromatic ring with nitric acid | -25.8 | -23.8 |
| CC(C)(C)C(NC(=O)c1ccccc1)S(C)(=O)=O + C ⇌ CC(C)(C)C + CS(=O)(=O)CNC(=O)c1ccccc1 | exchange of groups with methane | 3.4 | 2.0 |
| CC(C)(C)C(NC(=O)c1ccccc1)S(C)(=O)=O + ClCl ⇌ CC(C)(C)C(NC(=O)c1ccccc1Cl)S(C)(=O)=O + Cl | chlorination of the aromatic ring | -27.0 | -26.0 |
| CC(C)(C)C(O)NC(=O)c1ccccc1 + ClCl ⇌ CC(C)(C)C(O)NC(=O)c1ccc(Cl)cc1 + Cl | chlorination of the aromatic ring | -29.2 | -28.6 |
| CC(C)(C)C(O)NC(=O)c1ccccc1 ⇌ CC(C)(C)C(=O)NC(=O)c1ccccc1 + [H][H] | loss of hydrogen from the alcohol | 14.8 | 5.8 |
| CC(C)(C)C(O)NC(=O)c1ccccc1 + ClCl ⇌ CC(C)(CCl)C(O)NC(=O)c1ccccc1 + Cl | chlorination of a saturated carbon | -27.1 | -25.7 |
| CC(C)(C)C(O)NC(=O)c1ccccc1 + O ⇌ CC(C)(C)C(N)O + O=C(O)c1ccccc1 | hydrolysis of the C(=O)-N bond | 6.3 | 4.3 |
| CC(C)(C)C(O)NC(=O)c1ccccc1 + O[N+](=O)[O-] ⇌ CC(C)(C)C(O)NC(=O)c1ccccc1[N+](=O)[O-] + O | nitration of the aromatic ring with nitric acid | -24.7 | -23.3 |
| CC(C)(C)C(O)NC(=O)c1ccccc1 + ClCl ⇌ CC(C)(C)C(O)NC(=O)c1cccc(Cl)c1 + Cl | chlorination of the aromatic ring | -29.0 | -28.4 |
| CC(C)(C)C(O)NC(=O)c1ccccc1 + ClCl ⇌ CC(C)(C)C(O)(Cl)NC(=O)c1ccccc1 + Cl | chlorination of a saturated carbon | -32.2 | -31.0 |
| CC(C)(C)C(O)NC(=O)c1ccccc1 + C ⇌ CC(C)(C)C(O)NC=O + Cc1ccccc1 | exchange of groups with methane | 9.4 | 6.0 |
| CC(C)(C)C(S)NC(=O)c1ccccc1 + O[N+](=O)[O-] ⇌ CC(C)(C)C(S)NC(=O)c1cccc([N+](=O)[O-])c1 + O | nitration of the aromatic ring with nitric acid | -29.9 | -28.2 |
| CC(C)(C)C(S)NC(=O)c1ccccc1 + ClCl ⇌ CC(C)(C)C(S)NC(=O)c1ccccc1Cl + Cl | chlorination of the aromatic ring | -27.2 | -26.4 |
| CC(C)(C)C(S)NC(=O)c1ccccc1 + ClCl ⇌ CC(C)(C)C(S)(Cl)NC(=O)c1ccccc1 + Cl | chlorination of a saturated carbon | -24.5 | -23.1 |
| CC(C)(C)C(S)NC(=O)c1ccccc1 + ClCl ⇌ CC(C)(CCl)C(S)NC(=O)c1ccccc1 + Cl | chlorination of a saturated carbon | -28.6 | -27.6 |
| CC(C)(C)C(S)NC(=O)c1ccccc1 + ClCl ⇌ CC(C)(C)C(S)NC(=O)c1ccc(Cl)cc1 + Cl | chlorination of the aromatic ring | -29.2 | -28.6 |
| CC(C)(C)C(S)NC(=O)c1ccccc1 + C ⇌ CC(C)(C)C(S)NC=O + Cc1ccccc1 | exchange of groups with methane | 9.1 | 5.7 |
| CC(C)(C)C(S)NC(=O)c1ccccc1 + O[N+](=O)[O-] ⇌ CC(C)(C)C(S)NC(=O)c1ccccc1[N+](=O)[O-] + O | nitration of the aromatic ring with nitric acid | -25.2 | -23.5 |
| CC(C)(C)C(S)NC(=O)c1ccccc1 + O ⇌ CC(C)(C)C(N)S + O=C(O)c1ccccc1 | hydrolysis of the C(=O)-N bond | 4.9 | 3.3 |
| CC(C)(C)CNC(=O)c1ccccc1 + O[N+](=O)[O-] ⇌ CC(C)(C)CNC(=O)c1cccc([N+](=O)[O-])c1 + O | nitration of the aromatic ring with nitric acid | -30.3 | -28.6 |
| CC(C)(C)CNC(=O)c1ccccc1 + O[N+](=O)[O-] ⇌ CC(C)(C)CNC(=O)c1ccccc1[N+](=O)[O-] + O | nitration of the aromatic ring with nitric acid | -25.6 | -23.9 |
| CC(C)(C)CNC(=O)c1ccccc1 + C ⇌ CC(C)C + CCNC(=O)c1ccccc1 | exchange of groups with methane | 5.8 | 3.4 |
| CC(C)(C)CNC(=O)c1ccccc1 + ClCl ⇌ CC(C)(C)CNC(=O)c1ccccc1Cl + Cl | chlorination of the aromatic ring | -27.6 | -26.6 |
| CC(C)(C)CNC(=O)c1ccccc1 + ClCl ⇌ CC(C)(CCl)CNC(=O)c1ccccc1 + Cl | chlorination of a saturated carbon | -29.9 | -28.9 |
| CC(C)(C)CNC(=O)c1ccccc1 + O ⇌ CC(C)(C)CN + O=C(O)c1ccccc1 | hydrolysis of the C(=O)-N bond | 6.5 | 4.7 |
| CC(C)(C)CNC(=O)c1ccccc1 + ClCl ⇌ CC(C)(C)CNC(=O)c1ccc(Cl)cc1 + Cl | chlorination of the aromatic ring | -29.3 | -28.7 |
| CC(C)(C)CNC(=O)c1ccccc1 + ClCl ⇌ CC(C)(C)C(Cl)NC(=O)c1ccccc1 + Cl | chlorination of a saturated carbon | -30.9 | -30.2 |
| CC(C)C(F)NC(=O)c1ccccc1 + ClCl ⇌ CC(C)C(F)NC(=O)c1cccc(Cl)c1 + Cl | chlorination of the aromatic ring | -28.7 | -28.0 |
| CC(C)C(F)NC(=O)c1ccccc1 + O[N+](=O)[O-] ⇌ CC(C)C(F)NC(=O)c1ccc([N+](=O)[O-])cc1 + O | nitration of the aromatic ring with nitric acid | -29.1 | -27.6 |
| CC(C)C(F)NC(=O)c1ccccc1 + ClCl ⇌ CC(CCl)C(F)NC(=O)c1ccccc1 + Cl | chlorination of a saturated carbon | -27.6 | -27.0 |
| CC(C)C(F)NC(=O)c1ccccc1 + C ⇌ CC(C)C + O=C(NCF)c1ccccc1 | exchange of groups with methane | 7.9 | 5.9 |
| CC(C)C(F)NC(=O)c1ccccc1 + O[N+](=O)[O-] ⇌ CC(C)C(F)NC(=O)c1cccc([N+](=O)[O-])c1 + O | nitration of the aromatic ring with nitric acid | -29.5 | -28.0 |
| CC(C)C(F)NC(=O)c1ccccc1 + O ⇌ CC(C)C(N)F + O=C(O)c1ccccc1 | hydrolysis of the C(=O)-N bond | 0.7 | -1.0 |
| CC(C)C(F)NC(=O)c1ccccc1 + ClCl ⇌ CC(C)C(F)NC(=O)c1ccccc1Cl + Cl | chlorination of the aromatic ring | -27.2 | -26.5 |
| CC(C)C(F)NC(=O)c1ccccc1 + ClCl ⇌ CC(C)C(F)(Cl)NC(=O)c1ccccc1 + Cl | chlorination of a saturated carbon | -28.3 | -27.2 |
| CC(C)C(NC(=O)c1ccccc1)C(=O)O ⇌ CC(C)CNC(=O)c1ccccc1 + O=C=O | loss of carbon dioxide | -5.2 | -16.5 |
| CC(C)C(NC(=O)c1ccccc1)C(=O)O + O ⇌ CC(C)C(N)C(=O)O + O=C(O)c1ccccc1 | hydrolysis of the C(=O)-N bond | 5.7 | 3.9 |
| CC(C)C(NC(=O)c1ccccc1)C(=O)O + ClCl ⇌ CC(C)C(Cl)(NC(=O)c1ccccc1)C(=O)O + Cl | chlorination of a saturated carbon | -24.8 | -22.9 |
| CC(C)C(NC(=O)c1ccccc1)C(=O)O + O[N+](=O)[O-] ⇌ CC(C)C(NC(=O)c1ccccc1[N+](=O)[O-])C(=O)O + O | nitration of the aromatic ring with nitric acid | -25.2 | -23.3 |
| CC(C)C(NC(=O)c1ccccc1)C(=O)O + O[N+](=O)[O-] ⇌ CC(C)C(NC(=O)c1cccc([N+](=O)[O-])c1)C(=O)O + O | nitration of the aromatic ring with nitric acid | -30.2 | -28.4 |
| CC(C)C(NC(=O)c1ccccc1)C(=O)O + C ⇌ CC(NC(=O)c1ccccc1)C(=O)O + CCC | exchange of groups with methane | 4.3 | 2.0 |
| CC(C)C(NC(=O)c1ccccc1)C(=O)O + ClCl ⇌ CC(C)C(NC(=O)c1cccc(Cl)c1)C(=O)O + Cl | chlorination of the aromatic ring | -27.3 | -25.9 |
| CC(C)C(NC(=O)c1ccccc1)C(=O)O + ClCl ⇌ CC(CCl)C(NC(=O)c1ccccc1)C(=O)O + Cl | chlorination of a saturated carbon | -27.6 | -26.9 |
| CC(C)C(NC(=O)c1ccccc1)C(N)=O + ClCl ⇌ CC(CCl)C(NC(=O)c1ccccc1)C(N)=O + Cl | chlorination of a saturated carbon | -28.4 | -28.0 |
| CC(C)C(NC(=O)c1ccccc1)C(N)=O + C ⇌ CC + CCC(NC(=O)c1ccccc1)C(N)=O | exchange of groups with methane | 3.9 | 2.8 |
| CC(C)C(NC(=O)c1ccccc1)C(N)=O + O ⇌ CC(C)C(NC(=O)c1ccccc1)C(=O)O + N | hydrolysis of the C(=O)-N bond | 2.7 | 2.3 |
| CC(C)C(NC(=O)c1ccccc1)C(N)=O + ClCl ⇌ CC(C)C(NC(=O)c1cccc(Cl)c1)C(N)=O + Cl | chlorination of the aromatic ring | -28.7 | -28.5 |
| CC(C)C(NC(=O)c1ccccc1)C(N)=O + ClCl ⇌ CC(C)C(NC(=O)c1ccc(Cl)cc1)C(N)=O + Cl | chlorination of the aromatic ring | -29.1 | -28.5 |
| CC(C)C(NC(=O)c1ccccc1)C(N)=O + O ⇌ CC(C)C(N)C(N)=O + O=C(O)c1ccccc1 | hydrolysis of the C(=O)-N bond | 6.3 | 3.8 |
| CC(C)C(NC(=O)c1ccccc1)C(N)=O + O[N+](=O)[O-] ⇌ CC(C)C(NC(=O)c1cccc([N+](=O)[O-])c1)C(N)=O + O | nitration of the aromatic ring with nitric acid | -29.5 | -27.9 |
| CC(C)C(NC(=O)c1ccccc1)C(N)=O + C ⇌ CC(NC(=O)c1ccccc1)C(N)=O + CCC | exchange of groups with methane | 4.1 | 1.9 |